Vibrations, computed (isolated molecules, harmonic):

c1ccc(CO[C@@H](COCNc2ccccc2)[C@@H]2CCOC2)cc1, C20H25NO3:

Frequencies (harmonic, cm-1): 25, 27, 42, 50, 52, 57, 69, 85, 108, 140, 142, 175, 198, 213, 222, 242, 269, 321, 324, 362, 369, 406, 412, 416, 423, 476, 490, 505, 517, 566, 623, 625, 630, 658, 684, 703, 713, 722, 752, 767, 791, 800, 807, 824, 835, 840, 868, 892, 895, 930, 935, 944, 969, 975, 993, 994, 995, 1006, 1007, 1012, 1017, 1029, 1043, 1046, 1049, 1077, 1080, 1098, 1103, 1105, 1122, 1137, 1159, 1171, 1171, 1174, 1192, 1194, 1202, 1228, 1238, 1246, 1254, 1282, 1284, 1288, 1292, 1313, 1324, 1330, 1347, 1354, 1356, 1360, 1366, 1392, 1395, 1407, 1416, 1427, 1442, 1469, 1487, 1500, 1506, 1515, 1516, 1524, 1531, 1531, 1533, 1547, 1633, 1639, 1653, 1656, 2964, 2999, 3011, 3016, 3036, 3042, 3049, 3072, 3086, 3090, 3091, 3106, 3110, 3157, 3164, 3165, 3174, 3183, 3183, 3191, 3192, 3204, 3208, 3213, 3617
Zero-point energy: 1106 kJ/mol
Entropy at 298.15 K (vibrations below 60 cm^-1 counted as 60): 640.6 J/(mol K)
Rotational constants (GHz): 0.296, 0.205, 0.140

c1ccc(CO[C@@H](COCNc2ccccc2)[C@H]2CCOC2)cc1, C20H25NO3:

Frequencies (harmonic, cm-1): 17, 24, 38, 40, 46, 50, 60, 64, 77, 104, 120, 145, 181, 212, 219, 248, 265, 285, 314, 364, 376, 392, 412, 414, 486, 496, 515, 515, 536, 564, 599, 622, 628, 629, 662, 671, 703, 714, 748, 765, 777, 810, 826, 834, 837, 857, 865, 895, 902, 927, 933, 941, 971, 975, 983, 992, 992, 994, 1010, 1011, 1013, 1019, 1024, 1047, 1048, 1070, 1092, 1104, 1106, 1109, 1130, 1142, 1159, 1170, 1174, 1181, 1188, 1199, 1200, 1202, 1240, 1244, 1268, 1278, 1286, 1290, 1310, 1317, 1336, 1341, 1352, 1358, 1360, 1364, 1368, 1389, 1391, 1407, 1411, 1425, 1437, 1479, 1489, 1490, 1493, 1502, 1512, 1525, 1533, 1535, 1537, 1554, 1634, 1639, 1654, 1656, 2979, 3008, 3016, 3018, 3019, 3031, 3054, 3065, 3076, 3082, 3097, 3105, 3121, 3149, 3166, 3167, 3170, 3181, 3187, 3190, 3197, 3205, 3208, 3211, 3561
Zero-point energy: 1105 kJ/mol
Entropy at 298.15 K (vibrations below 60 cm^-1 counted as 60): 653.6 J/(mol K)
Rotational constants (GHz): 0.356, 0.164, 0.130

c1ccc(CO[C@@]23CCC[C@@H]2NCC3)nc1, C13H18N2O:

Frequencies (harmonic, cm-1): 16, 33, 75, 91, 159, 183, 198, 218, 247, 274, 355, 395, 409, 417, 472, 489, 547, 564, 596, 604, 631, 684, 742, 753, 767, 827, 840, 865, 881, 900, 910, 937, 960, 971, 978, 997, 1003, 1013, 1015, 1031, 1046, 1056, 1067, 1093, 1109, 1116, 1137, 1155, 1163, 1188, 1196, 1218, 1227, 1253, 1254, 1272, 1281, 1290, 1293, 1316, 1318, 1333, 1347, 1349, 1370, 1396, 1412, 1440, 1471, 1475, 1482, 1493, 1507, 1510, 1514, 1524, 1622, 1642, 2976, 3011, 3021, 3037, 3046, 3048, 3053, 3061, 3095, 3097, 3106, 3113, 3124, 3173, 3190, 3211, 3228, 3545
Zero-point energy: 778 kJ/mol
Entropy at 298.15 K (vibrations below 60 cm^-1 counted as 60): 482.9 J/(mol K)
Rotational constants (GHz): 1.278, 0.261, 0.250

c1ccc(CO[C@@H]2C[C@H]3CCO[C@@H]3CN2)cc1, C14H19NO2:

Frequencies (harmonic, cm-1): 18, 46, 52, 72, 100, 119, 184, 229, 259, 290, 332, 352, 356, 402, 411, 472, 485, 521, 539, 573, 628, 633, 680, 685, 714, 761, 795, 821, 829, 847, 864, 896, 913, 932, 948, 977, 988, 991, 1008, 1015, 1017, 1020, 1025, 1048, 1095, 1103, 1108, 1119, 1140, 1156, 1173, 1174, 1181, 1196, 1208, 1220, 1235, 1237, 1270, 1278, 1290, 1301, 1331, 1334, 1345, 1359, 1371, 1377, 1384, 1403, 1409, 1420, 1435, 1483, 1488, 1498, 1502, 1510, 1518, 1532, 1534, 1633, 1652, 2963, 3000, 3005, 3022, 3036, 3043, 3050, 3055, 3087, 3090, 3100, 3107, 3116, 3169, 3176, 3187, 3197, 3208, 3572
Zero-point energy: 826 kJ/mol
Entropy at 298.15 K (vibrations below 60 cm^-1 counted as 60): 503.4 J/(mol K)
Rotational constants (GHz): 1.065, 0.268, 0.241

c1ccc(CO[C@@H]2C[C@H]3CCO[C@H]3CN2)cc1, C14H19NO2:

Frequencies (harmonic, cm-1): 3, 25, 50, 82, 98, 136, 158, 191, 211, 272, 279, 342, 347, 401, 408, 461, 467, 551, 607, 613, 629, 676, 694, 706, 709, 743, 782, 826, 839, 862, 866, 884, 916, 920, 923, 960, 989, 990, 1006, 1018, 1022, 1048, 1049, 1052, 1062, 1067, 1091, 1099, 1129, 1136, 1167, 1172, 1196, 1203, 1220, 1223, 1233, 1235, 1271, 1281, 1295, 1322, 1328, 1336, 1349, 1354, 1360, 1367, 1395, 1403, 1415, 1422, 1438, 1479, 1487, 1496, 1499, 1508, 1516, 1535, 1541, 1634, 1657, 2966, 2973, 2990, 2999, 3021, 3037, 3056, 3059, 3078, 3087, 3096, 3110, 3113, 3162, 3182, 3192, 3205, 3217, 3568
Zero-point energy: 824 kJ/mol
Entropy at 298.15 K (vibrations below 60 cm^-1 counted as 60): 507.6 J/(mol K)
Rotational constants (GHz): 1.271, 0.212, 0.200

c1ccc(CO[C@@H]2C[C@@H]3SCNC[C@H]3CCO2)cc1, C15H21NO2S:

Frequencies (harmonic, cm-1): 20, 29, 34, 68, 102, 116, 146, 185, 196, 214, 258, 292, 318, 338, 343, 360, 380, 391, 408, 411, 477, 495, 514, 539, 574, 607, 627, 640, 699, 712, 756, 784, 808, 830, 841, 864, 865, 904, 928, 935, 948, 976, 992, 998, 1006, 1010, 1018, 1024, 1042, 1049, 1082, 1099, 1107, 1115, 1127, 1142, 1148, 1171, 1173, 1184, 1196, 1203, 1225, 1238, 1251, 1256, 1281, 1289, 1294, 1306, 1316, 1332, 1341, 1356, 1361, 1390, 1392, 1400, 1406, 1411, 1427, 1430, 1478, 1481, 1482, 1487, 1495, 1503, 1505, 1514, 1532, 1634, 1654, 2908, 2955, 2982, 2997, 2999, 3025, 3049, 3052, 3056, 3061, 3079, 3099, 3104, 3109, 3110, 3169, 3177, 3186, 3195, 3206, 3520
Zero-point energy: 905 kJ/mol
Entropy at 298.15 K (vibrations below 60 cm^-1 counted as 60): 547.4 J/(mol K)
Rotational constants (GHz): 0.723, 0.171, 0.164